Conformers of CC(C)C1CCN(C(C)(C)C)CC1, computed (isolated molecules, atoms numbered as in the SMILES, hydrogens last, from a machine-learned potential, ±0.004 eV)

{"conformer": "1", "shape": "C1-C2-C4-C5 180°; C6-N7-C8-C9 -59°; C2 on C4 equatorial; C8 on N7 equatorial", "relative_energy_ev": 0.000}
{"conformer": "2", "shape": "C1-C2-C4-C5 180°; C6-N7-C8-C9 54°", "relative_energy_ev": 0.215}
{"conformer": "3", "shape": "C1-C2-C4-C5 -69°; C6-N7-C8-C9 55°", "relative_energy_ev": 0.258}
{"conformer": "4", "shape": "C1-C2-C4-C5 -172°; C6-N7-C8-C9 75°", "relative_energy_ev": 0.291}
{"conformer": "5", "shape": "C1-C2-C4-C5 -67°; C6-N7-C8-C9 46°", "relative_energy_ev": 0.307}